# Computed acidities (isolated molecules, 298.15 K, ±3 kJ/mol)

## COC(=O)CC(=O)Nc1cccc(C(=O)OC)c1

| ion formed | atom | deprotonation enthalpy (kJ/mol) |
| --- | --- | --- |
| COC(=O)[CH-]C(=O)Nc1cccc(C(=O)OC)c1 | C | 1399.3 |
| COC(=O)CC(=O)[N-]c1cccc(C(=O)OC)c1 | N | 1427.4 |

## COC(=O)CC(=O)Nc1cccc(C(C)=O)c1

| ion formed | atom | deprotonation enthalpy (kJ/mol) |
| --- | --- | --- |
| COC(=O)[CH-]C(=O)Nc1cccc(C(C)=O)c1 | C | 1391.0 |
| COC(=O)CC(=O)[N-]c1cccc(C(C)=O)c1 | N | 1419.0 |
| [CH2-]C(=O)c1cccc(NC(=O)CC(=O)OC)c1 | C | 1510.0 |

## COC(=O)CC(=O)Nc1cccc(C(F)(F)F)c1

| ion formed | atom | deprotonation enthalpy (kJ/mol) |
| --- | --- | --- |
| COC(=O)[CH-]C(=O)Nc1cccc(C(F)(F)F)c1 | C | 1390.1 |
| COC(=O)CC(=O)[N-]c1cccc(C(F)(F)F)c1 | N | 1414.5 |

## COC(=O)CC(=O)Nc1cccc(C(N)=O)c1

| ion formed | atom | deprotonation enthalpy (kJ/mol) |
| --- | --- | --- |
| COC(=O)[CH-]C(=O)Nc1cccc(C(N)=O)c1 | C | 1402.0 |
| COC(=O)CC(=O)[N-]c1cccc(C(N)=O)c1 | N | 1417.9 |
| COC(=O)CC(=O)Nc1cccc(C([NH-])=O)c1 | N | 1477.2 |

## COC(=O)CC(=O)Nc1cccc(C)c1

| ion formed | atom | deprotonation enthalpy (kJ/mol) |
| --- | --- | --- |
| COC(=O)[CH-]C(=O)Nc1cccc(C)c1 | C | 1413.0 |
| COC(=O)CC(=O)[N-]c1cccc(C)c1 | N | 1446.9 |

## COC(=O)CC(=O)Nc1cccc(C2CC2)c1

| ion formed | atom | deprotonation enthalpy (kJ/mol) |
| --- | --- | --- |
| COC(=O)[CH-]C(=O)Nc1cccc(C2CC2)c1 | C | 1410.9 |
| COC(=O)CC(=O)[N-]c1cccc(C2CC2)c1 | N | 1450.5 |

## COC(=O)CC(=O)Nc1cccc(CN)c1

| ion formed | atom | deprotonation enthalpy (kJ/mol) |
| --- | --- | --- |
| COC(=O)[CH-]C(=O)Nc1cccc(CN)c1 | C | 1404.6 |
| COC(=O)CC(=O)[N-]c1cccc(CN)c1 | N | 1436.1 |
| COC(=O)CC(=O)Nc1cccc(C[NH-])c1 | N | 1623.5 |

## COC(=O)CC(=O)Nc1cccc(F)c1

| ion formed | atom | deprotonation enthalpy (kJ/mol) |
| --- | --- | --- |
| COC(=O)[CH-]C(=O)Nc1cccc(F)c1 | C | 1398.9 |
| COC(=O)CC(=O)[N-]c1cccc(F)c1 | N | 1428.4 |